Electron affinities of radicals, calculated (gas phase, 298.15 K, ±0.02 eV):

radical	anion	electron affinity (eV)
C#Cc1coc(C[NH])n1	C#Cc1coc(C[NH-])n1	1.264
C#Cc1coc(C[O])n1	C#Cc1coc(C[O-])n1	2.420
[C]#Cc1coc(N(C)C)n1	[C-]#Cc1coc(N(C)C)n1	2.960
[C]#Cc1coc(Cc2ccccc2)n1	[C-]#Cc1coc(Cc2ccccc2)n1	3.200
[C]#Cc1coc(CN)n1	[C-]#Cc1coc(CN)n1	3.240
[C]#Cc1cocn1	[C-]#Cc1cocn1	3.252
[C]#Cc1coc(CO)n1	[C-]#Cc1coc(CO)n1	3.396
[C]#Cc1nc(C(C)(C)C)co1	[C-]#Cc1nc(C(C)(C)C)co1	3.547
[C]#Cc1nc(-c2ccccc2)co1	[C-]#Cc1nc(-c2ccccc2)co1	3.658
C#Cc1nc(C([O])=O)co1	C#Cc1nc(C(=O)[O-])co1	3.822
[C]#Cc1nc(C(=O)OC)co1	[C-]#Cc1nc(C(=O)OC)co1	3.841
[C]#Cc1coc([N+](=O)[O-])n1	[C-]#Cc1coc([N+](=O)[O-])n1	3.853
[C]#Cc1nc(C#N)co1	[C-]#Cc1nc(C#N)co1	4.202